# Geometry and vibrations, computed (gas phase, Å, at the energy minimum)

## CCO[C@@H]1[C@@H](NO)CC[C@H]2CCS[C@]3(N/C=N/O)S[C@H](NN)N[C@@]213, C13H26N6O3S2

Frequencies (harmonic, cm-1): 21, 45, 62, 73, 88, 93, 121, 141, 144, 153, 171, 176, 188, 200, 207, 209, 225, 238, 248, 251, 272, 292, 309, 316, 329, 336, 340, 360, 370, 374, 389, 412, 443, 447, 478, 487, 538, 558, 579, 585, 618, 639, 676, 686, 694, 706, 715, 743, 774, 798, 823, 834, 845, 860, 887, 909, 924, 934, 941, 956, 960, 976, 989, 1006, 1011, 1023, 1041, 1050, 1078, 1086, 1097, 1100, 1104, 1121, 1134, 1148, 1159, 1171, 1191, 1195, 1203, 1213, 1226, 1250, 1269, 1275, 1290, 1304, 1311, 1321, 1323, 1336, 1348, 1354, 1366, 1378, 1379, 1389, 1394, 1396, 1402, 1412, 1416, 1454, 1466, 1470, 1477, 1487, 1496, 1497, 1502, 1506, 1507, 1522, 1567, 1605, 1708, 1722, 3023, 3025, 3031, 3038, 3041, 3048, 3052, 3053, 3063, 3068, 3069, 3075, 3098, 3103, 3109, 3116, 3127, 3131, 3172, 3454, 3509, 3523, 3525, 3530, 3557, 3857
Zero-point energy: 265.6 kcal/mol
Entropy at 298.15 K (vibrations below 60 cm^-1 counted as 60): 675.1 J/(mol K)
Rotational constants (GHz): 0.264, 0.220, 0.160

50
C13H26N6O3S2
N -0.287 -1.930 -1.933
O 0.620 -2.976 -2.271
C 0.285 -2.583 0.436
H -1.633 -2.629 -0.470
C 2.880 1.115 1.014
O -1.968 -0.915 1.117
C -4.189 -1.195 0.124
N 2.822 -1.085 -2.578
H -5.217 -0.843 0.209
C -1.478 2.383 0.107
C 0.820 -0.319 1.416
H 2.047 -2.071 1.538
H -3.353 0.612 0.971
N 1.200 0.324 -1.816
C -1.200 -0.610 -0.038
H 3.248 0.834 -1.919
S 1.992 2.248 -0.082
N -1.692 3.737 0.542
H 0.564 -0.455 -2.050
C 2.507 0.061 -2.088
C -0.739 -2.003 -0.527
H 1.511 1.337 2.642
C -3.312 -0.467 1.126
H -0.282 4.978 -0.037
S -0.534 2.306 -1.470
H 3.383 0.340 0.435
H -1.819 -0.138 -0.809
O 4.201 -1.097 -2.906
H 2.488 -0.113 2.727
H 1.440 -2.488 -2.477
H 0.248 3.953 1.091
H 2.007 -1.390 -0.072
C 1.929 0.527 2.040
H 4.316 -1.970 -3.287
H -2.468 1.987 -0.112
H -0.137 2.070 1.586
H 3.648 1.728 1.486
H -3.662 -0.662 2.139
H -3.863 -1.018 -0.901
N -0.546 4.530 0.830
H -4.174 -2.268 0.312
H -0.263 -2.844 1.342
H -2.282 3.731 1.364
N -0.812 1.513 1.077
H -1.086 -2.100 -2.530
H 0.148 -0.619 2.225
C -0.091 0.422 0.415
C 1.389 -1.603 0.801
C 0.702 1.152 -0.758
H 0.695 -3.499 0.018

## NCCSCCc1ccccc1, C10H15NS

Frequencies (harmonic, cm-1): 48, 55, 72, 88, 128, 181, 202, 232, 258, 329, 353, 382, 411, 468, 495, 566, 628, 660, 704, 711, 759, 768, 833, 859, 894, 896, 935, 945, 952, 987, 1004, 1018, 1022, 1050, 1055, 1098, 1128, 1154, 1160, 1173, 1199, 1216, 1226, 1236, 1300, 1315, 1337, 1343, 1359, 1376, 1428, 1456, 1474, 1486, 1492, 1516, 1533, 1632, 1650, 1653, 2977, 3033, 3049, 3054, 3060, 3083, 3109, 3115, 3161, 3178, 3187, 3196, 3208, 3492, 3576
Zero-point energy: 146.3 kcal/mol
Entropy at 298.15 K (vibrations below 60 cm^-1 counted as 60): 462.5 J/(mol K)
Rotational constants (GHz): 1.184, 0.645, 0.529

27
C10H15NS
H -3.196 -0.415 2.267
H -1.005 -1.044 -3.003
H -1.848 -1.706 -0.862
N -0.875 -1.855 -1.093
C 0.186 -0.306 2.040
C 0.338 0.810 1.219
H 1.349 -0.391 -3.192
H -0.624 0.160 -1.777
H 2.466 0.826 1.408
C -1.079 -0.747 2.418
C -0.807 1.479 0.785
C -2.213 -0.076 1.974
H 1.209 -2.088 -2.720
H 2.923 1.419 -0.998
H 1.065 -0.837 2.380
C -0.442 -0.879 -2.082
C 1.992 0.945 -0.689
H -2.949 1.574 0.812
C 1.697 1.274 0.776
C 1.031 -1.063 -2.395
C -2.074 1.041 1.155
H -0.706 2.354 0.155
S 2.129 -0.844 -0.971
H 1.773 2.357 0.900
H -0.355 -1.702 -0.236
H 1.193 1.326 -1.326
H -1.178 -1.614 3.055